## Computed proton affinities (isolated molecules, 298.15 K, ±0.02 eV)

### Oc1ccncc1S

| ion formed | atom | proton affinity (eV) |
| --- | --- | --- |
| Oc1cc[nH+]cc1S | N | 9.717 |
| Oc1ccncc1[SH2+] | S | 8.011 |
| [OH2+]c1ccncc1S | O | 7.460 |

### COC=CCF

| ion formed | atom | proton affinity (eV) |
| --- | --- | --- |
| C[OH+]C=CCF | O | 8.199 |

### C=CN1CCOC(O)C1

| ion formed | atom | proton affinity (eV) |
| --- | --- | --- |
| C=C[NH+]1CCOC(O)C1 | N | 9.631 |
| C=CN1CC[OH+]C(O)C1 | O | 8.537 |

### N#CNC(=O)NCF

| ion formed | atom | proton affinity (eV) |
| --- | --- | --- |
| N#CNC(=[OH+])NCF | O | 8.223 |
| [NH+]#CNC(=O)NCF | N | 8.202 |

### O=[N+]([O-])C1CCN1

| ion formed | atom | proton affinity (eV) |
| --- | --- | --- |
| O=[N+]([O-])C1CC[NH2+]1 | N | 8.968 |

### CCCC(O)CCO

| ion formed | atom | proton affinity (eV) |
| --- | --- | --- |
| CCCC([OH2+])CCO | O | 9.068 |

### O=CC(O)C(=O)CO

| ion formed | atom | proton affinity (eV) |
| --- | --- | --- |
| O=CC(O)C(=[OH+])CO | O | 8.299 |
| O=C(CO)C(O)C=[OH+] | O | 8.284 |
| O=CC([OH2+])C(=O)CO | O | 8.221 |
| O=CC(O)C(=O)C[OH2+] | O | 8.062 |

### Nc1cc(S)[nH]n1

| ion formed | atom | proton affinity (eV) |
| --- | --- | --- |
| Nc1cc(S)[nH][nH+]1 | N | 9.536 |
| [NH3+]c1cc(S)[nH]n1 | N | 9.052 |
| Nc1cc([SH2+])[nH]n1 | S | 7.787 |

### COCNC(=O)CCN

| ion formed | atom | proton affinity (eV) |
| --- | --- | --- |
| COCNC(=O)CC[NH3+] | N | 9.922 |
| COCNC(=[OH+])CCN | O | 9.843 |

### NCCNCC1CC1

| ion formed | atom | proton affinity (eV) |
| --- | --- | --- |
| NCC[NH2+]CC1CC1 | N | 10.269 |
| [NH3+]CCNCC1CC1 | N | 9.947 |